Conformers (calculated, isolated molecules, atoms numbered as in the SMILES, hydrogens last, ±0.1 kcal/mol)

C=C(C)/C(CCOC)=N\C

| conformer | shape | ΔE (kcal/mol) |
| --- | --- | --- |
| 1 | C1-C2-C4-C5 -86°; C2-C4-C5-C6 66°; C4-C5-C6-O7 48°; C5-C6-O7-C8 65° | 0.00 |
| 2 | C1-C2-C4-C5 109°; C2-C4-C5-C6 121°; C4-C5-C6-O7 -66°; C5-C6-O7-C8 177° | 0.13 |
| 3 | C1-C2-C4-C5 107°; C2-C4-C5-C6 -52°; C4-C5-C6-O7 -59°; C5-C6-O7-C8 177° | 0.49 |
| 4 | C1-C2-C4-C5 73°; C2-C4-C5-C6 97°; C4-C5-C6-O7 -64°; C5-C6-O7-C8 179° | 0.55 |
| 5 | C1-C2-C4-C5 119°; C2-C4-C5-C6 108°; C4-C5-C6-O7 -179°; C5-C6-O7-C8 -178° | 1.28 |

C=C/C=C(\O)Cc1ccc([N+](=O)[O-])cc1

| conformer | shape | ΔE (kcal/mol) |
| --- | --- | --- |
| 1 | C1-C2-C3-C4 -180°; C3-C4-O5-H20 0°; C3-C4-C6-C7 0°; C4-C6-C7-C8 89°; C9-C10-N11-O12 0° | 0.00 |
| 2 | C1-C2-C3-C4 179°; C3-C4-O5-H20 -2°; C3-C4-C6-C7 112°; C4-C6-C7-C8 -82°; C9-C10-N11-O12 -180° | 0.15 |
| 3 | C1-C2-C3-C4 180°; C3-C4-O5-H20 -165°; C3-C4-C6-C7 123°; C4-C6-C7-C8 120°; C9-C10-N11-O12 -1° | 0.51 |
| 4 | C1-C2-C3-C4 41°; C3-C4-O5-H20 5°; C3-C4-C6-C7 2°; C4-C6-C7-C8 86°; C9-C10-N11-O12 -180° | 0.76 |
| 5 | C1-C2-C3-C4 180°; C3-C4-O5-H20 180°; C3-C4-C6-C7 0°; C4-C6-C7-C8 -89°; C9-C10-N11-O12 -1° | 1.26 |

OCCc1ncc[nH]1

| conformer | shape | ΔE (kcal/mol) |
| --- | --- | --- |
| 1 | H9-O1-C2-C3 57°; O1-C2-C3-C4 -64°; C2-C3-C4-N5 28°; hydrogen bond O1-H···N5 2.02 Å | 0.00 |
| 2 | H9-O1-C2-C3 180°; O1-C2-C3-C4 66°; C2-C3-C4-N5 132°; hydrogen bond N8-H···O1 2.21 Å | 1.21 |

C#Cc1oc(C(=O)O)cc1S(C)(=O)=O

| conformer | shape | ΔE (kcal/mol) |
| --- | --- | --- |
| 1 | O4-C5-C6-O7 0°; C5-C6-O8-H16 -180°; C9-C10-S11-C12 -110° | 0.00 |
| 2 | O4-C5-C6-O7 180°; C5-C6-O8-H16 -179°; C9-C10-S11-C12 110° | 0.09 |
| 3 | O4-C5-C6-O7 -179°; C5-C6-O8-H16 1°; C9-C10-S11-C12 -106° | 2.59 |
| 4 | O4-C5-C6-O7 -180°; C5-C6-O8-H16 -180°; C9-C10-S11-C12 0° | 3.51 |

C=C[C@@H]1CC(=O)OC1=O

| conformer | shape | ΔE (kcal/mol) |
| --- | --- | --- |
| 1 | C1-C2-C3-C4 -17° | 0.00 |
| 2 | C1-C2-C3-C4 -122° | 0.42 |
| 3 | C1-C2-C3-C4 3° | 0.64 |
| 4 | C1-C2-C3-C4 123° | 1.06 |

N#CCCC(=O)OO[N+](=O)[O-]

| conformer | shape | ΔE (kcal/mol) |
| --- | --- | --- |
| 1 | C2-C3-C4-C5 -180°; C3-C4-C5-O6 2°; C4-C5-O7-O8 178°; C5-O7-O8-N9 81°; O7-O8-N9-O10 179° | 0.00 |
| 2 | C2-C3-C4-C5 70°; C3-C4-C5-O6 22°; C4-C5-O7-O8 -179°; C5-O7-O8-N9 81°; O7-O8-N9-O10 -1° | 0.50 |
| 3 | C2-C3-C4-C5 70°; C3-C4-C5-O6 18°; C4-C5-O7-O8 -174°; C5-O7-O8-N9 -83°; O7-O8-N9-O10 -178° | 0.73 |